## Calculated electron affinities of radicals (isolated molecules, 298.15 K, from a machine-learned potential, ±3 kJ/mol)

radical: anion, electron affinity (kJ/mol)
[CH2]C(=O)OCNC(=O)c1cccc(CC)c1: [CH2-]C(=O)OCNC(=O)c1cccc(CC)c1, 219.3
CN(C)C[N]C(=O)c1cccc(C(C)(C)C)c1: CN(C)C[N-]C(=O)c1cccc(C(C)(C)C)c1, 289.8
CCc1cccc(C(=O)[N]Cc2ccccc2)c1: CCc1cccc(C(=O)[N-]Cc2ccccc2)c1, 296.7
CCc1cccc(C(=O)[N]COC(C)=O)c1: CCc1cccc(C(=O)[N-]COC(C)=O)c1, 309.7
CN(C)C[N]C(=O)c1cccc(C(=O)O)c1: CN(C)C[N-]C(=O)c1cccc(C(=O)O)c1, 310.2
CN(C)C[N]C(=O)c1cccc(C(N)=O)c1: CN(C)C[N-]C(=O)c1cccc(C(N)=O)c1, 315.4
CN(C)C[N]C(=O)c1cccc(C(F)(F)F)c1: CN(C)C[N-]C(=O)c1cccc(C(F)(F)F)c1, 318.5
CN(C)CNC(=O)c1cccc(C([NH])=O)c1: CN(C)CNC(=O)c1cccc(C([NH-])=O)c1, 323.4
CN(C)C[N]C(=O)c1cccc(C#N)c1: CN(C)C[N-]C(=O)c1cccc(C#N)c1, 328.4
CCc1cccc(C(=O)[N]C[N+](=O)[O-])c1: CCc1cccc(C(=O)[N-]C[N+](=O)[O-])c1, 353.2
CN(C)CNC(=O)c1cccc(C([O])=O)c1: CN(C)CNC(=O)c1cccc(C(=O)[O-])c1, 377.5